# Computed tautomeric equilibria (isolated molecules, 298.15 K, ±0.3 to 0.6 kcal/mol)

tautomer A,tautomer B,ΔH (A to B) (kcal/mol),ΔG (A to B) (kcal/mol)
[N-]=[N+]=NC(=O)CC(=O)C=C(N)O,[N-]=[N+]=NC(=O)CC(=O)CC(N)=O,-3.1,-2.9
[N-]=[N+]=NC(=O)CC(=O)CC(=N)O,[N-]=[N+]=NC(=O)CC(=O)CC(N)=O,-12.7,-12.8
[N-]=[N+]=NC(O)=CC(O)=CC(N)=O,[N-]=[N+]=NC(=O)CC(=O)CC(N)=O,-5.9,-6.7
[N-]=[N+]=NC(=O)CC(O)=CC(=N)O,[N-]=[N+]=NC(=O)CC(=O)CC(N)=O,-13.2,-14.3
[N-]=[N+]=NC(=O)C=C(O)C=CO,[N-]=[N+]=NC(=O)CC(=O)CC=O,0.2,-1.4
[N-]=[N+]=NC(=O)CC(O)=CC=O,[N-]=[N+]=NC(=O)CC(=O)CC=O,2.5,1.5
[N-]=[N+]=NC(=O)CC(=O)C=CO,[N-]=[N+]=NC(=O)CC(=O)CC=O,3.3,2.3
[N-]=[N+]=NC(=O)C=C(O)CC=O,[N-]=[N+]=NC(=O)CC(=O)CC=O,2.7,1.9
[N-]=[N+]=NCC(O)=CC1CC1,[N-]=[N+]=NCC(=O)CC1CC1,-7.7,-8.1
[N-]=[N+]=NC=C(O)CC1CC1,[N-]=[N+]=NCC(=O)CC1CC1,-4.4,-4.5
[N-]=[N+]=NC=C(O)CCc1ccccc1,[N-]=[N+]=NCC(=O)CCc1ccccc1,-5.5,-5.2
[N-]=[N+]=NCC(O)=CCc1ccccc1,[N-]=[N+]=NCC(=O)CCc1ccccc1,-10.5,-10.0
C=C(C)C=C(O)F,C=C(C)CC(=O)F,-20.8,-20.7
C=CC=C(O)F,C=CCC(=O)F,-18.9,-18.6
CN(C)C=C(O)F,CN(C)CC(=O)F,-25.9,-25.6